**(GaN)2 clusters by shape (±0.017 eV), computed**

| shape | neighbours per atom | length × width × height (Å) | energy above the lowest (eV) |
| --- | --- | --- | --- |
| flat sheet | 2.0 | 2.9 × 2.2 × 0.0 | 0.00 |
| flat ring | 2.0 | 2.3 × 1.8 × 0.0 | 3.16 |
| chain | 1.5 | 5.4 × 0.1 × 0.0 | 2.99 |

Lowest (Å):
atom,x,y,z
N,1.466,-0.298,-0.458
N,0.301,-0.342,-0.542
Ga,0.754,-1.981,0.980
Ga,3.391,-0.921,0.302

* * *

**(NaBr)3 clusters by shape (from a machine-learned potential, ±0.017 eV)**

shape: chain, flat sheet, flat ring
neighbours per atom: 1.7, 2.3, 2.0
length × width × height (Å): 13.1 × 0.1 × 0.0, 5.4 × 3.3 × 0.0, 5.2 × 4.9 × 0.0
energy above the lowest (eV): 1.58, 0.04, 0.00

Lowest (Å):
Na 2.374 0.020 0.004
Br 1.402 2.494 0.010
Na -1.222 2.070 0.032
Br -2.872 -0.014 -0.020
Na -1.195 -2.077 -0.052
Br 1.435 -2.466 -0.045

* * *

**(NaI)16 clusters by shape (machine-learned potential, ±0.4 kcal/mol)**

| shape | neighbours per atom | length × width × height (Å) | energy above the lowest of the shapes tried (kcal/mol) |
| --- | --- | --- | --- |
| block of 2 × 4 × 4 atoms | 4.0 | 9.6 × 9.6 × 3.5 | 0.0 |
| hollow cage | 3.0 | 10.4 × 9.6 × 9.6 | 46.0 |
| stack of 4 rings of 8 atoms | 3.5 | 9.4 × 7.8 × 7.8 | 29.8 |

Lowest (Å):
Na 0.311 0.218 0.233
I -0.165 -0.120 3.186
Na 0.198 0.083 6.269
I -0.103 0.010 9.314
I -0.183 3.169 -0.108
Na 0.091 3.045 3.055
I -0.159 3.145 6.175
Na 0.179 3.058 9.243
Na 0.179 6.256 0.085
I -0.145 6.169 3.149
Na 0.104 6.268 6.271
I -0.178 6.145 9.434
I -0.129 9.298 0.003
Na 0.171 9.234 3.052
I -0.192 9.430 6.134
Na 0.287 9.102 9.087
I 3.252 0.013 0.015
Na 2.958 0.087 3.062
I 3.319 -0.100 6.149
Na 2.838 0.236 9.104
Na 2.939 3.058 0.088
I 3.276 3.153 3.151
Na 3.023 3.060 6.275
I 3.300 3.192 9.439
I 3.303 6.142 -0.115
Na 3.040 6.276 3.049
I 3.288 6.182 6.175
Na 2.944 6.279 9.238
Na 2.812 9.093 0.220
I 3.294 9.440 3.171
Na 2.928 9.245 6.256
I 3.227 9.327 9.302